Bond lengths and angles, computed (isolated molecules, atoms numbered as in the SMILES, hydrogens last)

C#CC[C@@H]1CC[C@@H](c2ccccc2)C1:

bond: length (Å)
- C1#C2: 1.206
- C2-C3: 1.463
- C3-C4: 1.530
- C4-C5: 1.527
- C5-C6: 1.524
- C6-C7: 1.546
- C7-C8: 1.505
- C8:C9: 1.393
- C9:C10: 1.393
- C10:C11: 1.389
- C11:C12: 1.392
- C12:C13: 1.388
- C7-C14: 1.554
- C14-C4: 1.535
- C13:C8: 1.398

angle: value (degrees)
- C1-C2-C3: 178.8
- C2-C3-C4: 113.2
- C3-C4-C5: 115.2
- C3-C4-C14: 114.3
- C5-C4-C14: 103.5
- C4-C5-C6: 102.4
- C5-C6-C7: 104.4
- C6-C7-C8: 113.0
- C6-C7-C14: 104.6
- C8-C7-C14: 114.5
- C7-C8-C9: 121.1
- C7-C8-C13: 120.7
- C9-C8-C13: 118.2
- C8-C9-C10: 121.0

C#CCC1CCCC1 (propargylcyclopentane):

bond: length (Å)
- C1#C2: 1.206
- C2-C3: 1.462
- C3-C4: 1.525
- C4-C5: 1.527
- C5-C6: 1.537
- C6-C7: 1.551
- C7-C8: 1.534
- C8-C4: 1.526

angle: value (degrees)
- C1-C2-C3: 178.5
- C2-C3-C4: 112.8
- C3-C4-C5: 114.5
- C3-C4-C8: 113.5
- C5-C4-C8: 102.1
- C4-C5-C6: 104.2
- C5-C6-C7: 105.7
- C6-C7-C8: 105.5
- C7-C8-C4: 104.0